Bond strengths, computed (isolated molecules, 298.15 K, ±0.4 kcal/mol)

**O=CSc1ccn[nH]1**

bond: radicals formed; bond dissociation enthalpy (kcal/mol)
C-S: [CH]=O (formyl radical) + [S]c1ccn[nH]1; 62.2
C-S: O=C[S] + [c]1ccn[nH]1; 96.4
C-H: O=[C]Sc1ccn[nH]1 + [H] (hydrogen atom); 87.7
C-H: O=CSc1[c]cn[nH]1 + [H] (hydrogen atom); 121.1
C-H: O=CSc1c[c]n[nH]1 + [H] (hydrogen atom); 117.6
N-H: O=CSC1=CC=N[N]1 + [H] (hydrogen atom); 104.1

**O=Cc1c[nH]nn1**

C-C: [CH]=O (formyl radical) + [c]1c[nH]nn1; 105.7
C-H: O=[C]c1c[nH]nn1 + [H] (hydrogen atom); 92.8
C-H: O=Cc1[c][nH]nn1 + [H] (hydrogen atom); 122.7
N-H: O=CC1=C[N]N=N1 + [H] (hydrogen atom); 110.7

**O=Cc1cc[nH]c1**

C-C: [CH]=O (formyl radical) + [c]1cc[nH]c1; 107.4
C-H: O=[C]c1cc[nH]c1 + [H] (hydrogen atom); 89.9
C-H: O=Cc1[c]c[nH]c1 + [H] (hydrogen atom); 121.1
C-H: O=Cc1c[c][nH]c1 + [H] (hydrogen atom); 119.9
N-H: O=CC1=C[N]C=C1 + [H] (hydrogen atom); 98.7
C-H: O=Cc1[c][nH]cc1 + [H] (hydrogen atom); 120.1

**O=Cc1ccnnc1**

C-C: [CH]=O (formyl radical) + [c]1ccnnc1; 94.7
C-H: O=[C]c1ccnnc1 + [H] (hydrogen atom); 91.6
C-H: O=Cc1[c]cnnc1 + [H] (hydrogen atom); 113.8
C-H: O=Cc1c[c]nnc1 + [H] (hydrogen atom); 109.4
C-H: O=Cc1[c]nncc1 + [H] (hydrogen atom); 108.9